# Conformers of CC(=O)Oc1cc(Oc2ccccc2)n[nH]1 (computed, isolated molecules, atoms numbered as in the SMILES, hydrogens last, ±0.004 eV)

conformer  shape                                                                                                       relative energy (eV)
1          C1-C2-O4-C5 -180°; C2-O4-C5-C6 -180°; C6-C7-O8-C9 165°; C7-O8-C9-C10 137°; hydrogen bond N16-H···O3 2.08 Å  0.000
2          C1-C2-O4-C5 -179°; C2-O4-C5-C6 179°; C6-C7-O8-C9 175°; C7-O8-C9-C10 106°; hydrogen bond N16-H···O3 2.08 Å   0.006
3          C1-C2-O4-C5 -180°; C2-O4-C5-C6 180°; C6-C7-O8-C9 -1°; C7-O8-C9-C10 92°; hydrogen bond N16-H···O3 2.08 Å     0.030
4          C1-C2-O4-C5 179°; C2-O4-C5-C6 -8°; C6-C7-O8-C9 52°; C7-O8-C9-C10 -155°                                      0.062
5          C1-C2-O4-C5 180°; C2-O4-C5-C6 0°; C6-C7-O8-C9 165°; C7-O8-C9-C10 136°                                       0.065